Conformers (calculated, isolated molecules, atoms numbered as in the SMILES, hydrogens last, machine-learned potential, ±0.004 eV)

**C=C[C@H](CO)OC(=O)CC#N**

| conformer | shape | relative energy (eV) |
| --- | --- | --- |
| 1 | C1-C2-C3-C4 -123°; C2-C3-C4-O5 -57°; C3-C4-O5-H18 -67°; C2-C3-O6-C7 -149°; C3-O6-C7-O8 6° | 0.000 |
| 2 | C1-C2-C3-C4 -113°; C2-C3-C4-O5 -170°; C3-C4-O5-H18 -51°; C2-C3-O6-C7 -149°; C3-O6-C7-O8 3° | 0.001 |
| 3 | C1-C2-C3-C4 -103°; C2-C3-C4-O5 66°; C3-C4-O5-H18 -61°; C2-C3-O6-C7 -154°; C3-O6-C7-O8 2° | 0.033 |
| 4 | C1-C2-C3-C4 -118°; C2-C3-C4-O5 -55°; C3-C4-O5-H18 -175°; C2-C3-O6-C7 -159°; C3-O6-C7-O8 1° | 0.070 |
| 5 | C1-C2-C3-C4 125°; C2-C3-C4-O5 65°; C3-C4-O5-H18 80°; C2-C3-O6-C7 -155°; C3-O6-C7-O8 -1° | 0.071 |

**C=C[C@H](CO)OC(=O)CCO**

| conformer | shape | relative energy (eV) |
| --- | --- | --- |
| 1 | C1-C2-C3-C4 -132°; C2-C3-C4-O5 -59°; C3-C4-O5-H18 -62°; C2-C3-O6-C7 -85°; C3-O6-C7-O8 -3°; hydrogen bond O11-H···O8 2.16 Å | 0.000 |
| 2 | C1-C2-C3-C4 -123°; C2-C3-C4-O5 -63°; C3-C4-O5-H18 -70°; C2-C3-O6-C7 -164°; C3-O6-C7-O8 11°; hydrogen bond O5-H···O11 2.05 Å | 0.032 |
| 3 | C1-C2-C3-C4 -118°; C2-C3-C4-O5 148°; C3-C4-O5-H18 46°; C2-C3-O6-C7 -166°; C3-O6-C7-O8 -4°; hydrogen bond O5-H···O8 1.92 Å; hydrogen bond O11-H···O8 2.18 Å | 0.035 |
| 4 | C1-C2-C3-C4 -118°; C2-C3-C4-O5 67°; C3-C4-O5-H18 74°; C2-C3-O6-C7 -153°; C3-O6-C7-O8 1°; hydrogen bond O11-H···O8 2.14 Å | 0.076 |
| 5 | C1-C2-C3-C4 -3°; C2-C3-C4-O5 -66°; C3-C4-O5-H18 -65°; C2-C3-O6-C7 -160°; C3-O6-C7-O8 10°; hydrogen bond O5-H···O11 2.11 Å | 0.077 |

**C=C[C@H](CO)OC(=O)CN(C)C**

| conformer | shape | relative energy (eV) |
| --- | --- | --- |
| 1 | C1-C2-C3-C4 -137°; C2-C3-C4-O5 -61°; C3-C4-O5-H19 -57°; C2-C3-O6-C7 -84°; C3-O6-C7-O8 -6° | 0.000 |
| 2 | C1-C2-C3-C4 -4°; C2-C3-C4-O5 179°; C3-C4-O5-H19 58°; C2-C3-O6-C7 -79°; C3-O6-C7-O8 0° | 0.021 |
| 3 | C1-C2-C3-C4 -10°; C2-C3-C4-O5 -174°; C3-C4-O5-H19 -34°; C2-C3-O6-C7 -147°; C3-O6-C7-O8 -1°; hydrogen bond O5-H···O8 2.11 Å | 0.029 |
| 4 | C1-C2-C3-C4 -122°; C2-C3-C4-O5 -58°; C3-C4-O5-H19 -59°; C2-C3-O6-C7 -148°; C3-O6-C7-O8 -1° | 0.039 |
| 5 | C1-C2-C3-C4 -122°; C2-C3-C4-O5 -58°; C3-C4-O5-H19 -60°; C2-C3-O6-C7 -150°; C3-O6-C7-O8 -2° | 0.040 |